## Bonds broken and formed, computed (gas phase, 298.15 K, bond dissociation enthalpies in kJ/mol, ±2 kJ/mol)

CC(=O)NCC=CC(=O)CF + CCl → CC=CC(=O)CF + CC(=O)NCCl: ΔH -5.6 kJ/mol
  broken: C-C in CC(=O)NCC=CC(=O)CF 401.6, C-Cl in CCl 349.7
  formed: C-C in CC=CC(=O)CF 434.3, C-Cl in CC(=O)NCCl 322.6